## Electron affinities of radicals, computed (isolated molecules, 298.15 K, ±0.5 kcal/mol)

radical: anion | electron affinity (kcal/mol)
N#CC1=c2cnccc2=C[N]1: N#Cc1[n-]cc2ccncc12 | 74.2
N#CC1=C(NO)N=C[N]1: N#Cc1[n-]cnc1NO | 72.7
N#Cc1[nH]cnc1[N]O: N#Cc1[nH]cnc1[N-]O | 41.4
N#Cc1[nH]cnc1N[O]: N#Cc1[nH]cnc1N[O-] | 32.7
N#Cc1c(F)c(SCCN)nc([N]Cc2nnno2)c1C(F)(F)F: N#Cc1c(F)c(SCCN)nc([N-]Cc2nnno2)c1C(F)(F)F | 83.4
N#Cc1c(S([NH])(=O)=O)nsc1F: N#Cc1c(S([NH-])(=O)=O)nsc1F | 94.1
N#CC1=C[N]C(S(=O)(=O)NC(OCC[N+](=O)[O-])C(F)(F)F)=N1: N#Cc1c[n-]c(S(=O)(=O)NC(OCC[N+](=O)[O-])C(F)(F)F)n1 | 107.8
N#Cc1c[nH]c(S(=O)(=O)[N]C(OCC[N+](=O)[O-])C(F)(F)F)n1: N#Cc1c[nH]c(S(=O)(=O)[N-]C(OCC[N+](=O)[O-])C(F)(F)F)n1 | 109.2